A distorted molecule: computed positions (Å) and forces (eV/Å, ±0.009); atoms in the order of the SMILES, hydrogens last

# C[Si](C)(C)Cc1cccc(C(F)F)c1

Energy above the relaxed shape: 0.577 eV

Positions:
C1 -2.068 0.834 -1.582
Si2 -1.624 -0.826 -0.902
C3 -2.484 -2.163 -1.864
C4 -2.065 -0.964 0.903
C5 0.222 -1.074 -1.156
C6 1.020 -0.034 -0.394
C7 1.386 1.179 -1.060
C8 2.079 2.153 -0.357
C9 2.471 2.010 0.929
C10 2.080 0.779 1.596
C11 2.530 0.592 2.994
F12 2.510 1.737 3.731
F13 1.694 -0.309 3.634
C14 1.414 -0.198 0.893
H15 -1.890 0.921 -2.619
H16 -3.191 0.963 -1.485
H17 -1.600 1.640 -1.095
H18 -3.578 -2.080 -1.762
H19 -2.252 -3.152 -1.488
H20 -2.286 -2.182 -2.880
H21 -1.529 -0.181 1.539
H22 -1.745 -1.902 1.300
H23 -3.105 -0.829 1.087
H24 0.477 -1.050 -2.210
H25 0.516 -2.081 -0.798
H26 1.127 1.336 -2.087
H27 2.374 3.095 -0.872
H28 2.956 2.728 1.487
H29 3.503 0.171 3.099
H30 1.169 -1.091 1.432

Forces:
C1 -2.435 -0.681 0.385
Si2 0.191 -0.187 -0.175
C3 -1.257 -0.160 1.829
C4 1.518 1.624 0.544
C5 0.623 -0.338 1.051
C6 -0.064 1.149 -3.064
C7 -0.310 -1.225 1.278
C8 0.443 1.742 -2.024
C9 -1.664 -3.738 1.496
C10 1.104 2.643 -1.119
C11 -0.974 -0.751 0.991
F12 -0.114 -0.063 -0.408
F13 0.184 0.408 -0.169
C14 0.104 -0.409 1.787
H15 0.410 -0.022 -1.233
H16 1.155 -0.038 0.071
H17 0.596 1.029 0.739
H18 0.259 0.107 0.007
H19 0.219 -0.215 0.231
H20 0.553 0.184 -2.052
H21 -0.609 -0.848 -0.923
H22 0.078 -0.804 0.265
H23 -0.912 -0.008 0.073
H24 -0.067 0.128 -0.228
H25 -0.220 0.382 -0.113
H26 -0.143 0.014 -0.320
H27 -0.371 -0.821 0.279
H28 1.010 1.513 0.833
H29 0.868 -0.174 -0.086
H30 -0.176 -0.439 0.056